Geometry, calculated (isolated molecules, Å, at the energy minimum)

28
C8H18N2
H -0.0700 -1.8426 -2.3684
H 1.3450 1.2008 3.0856
C -0.0413 -0.9063 -1.8061
C 1.0336 2.0192 1.2403
N -2.4079 -2.0823 0.9307
C 0.9512 0.7314 0.4336
H 2.0584 -1.0678 -1.3856
H -1.1388 0.8966 -0.0206
H 1.7001 -0.1464 -2.8353
H 0.8257 1.7211 -1.4649
C -0.4611 0.1541 0.4224
H 2.0398 2.4417 1.1256
H 1.6129 -0.0055 0.9095
H -2.6228 -0.9515 -0.8847
H 0.3326 2.7442 0.8194
H -3.3080 -2.5397 0.8823
H 0.0866 -1.8877 0.0963
H -1.9853 -2.5863 -1.0338
C 1.3706 -0.3313 -1.8118
H 2.4697 1.3340 -0.9788
C -1.9659 -1.6924 -0.4076
C 1.4464 0.9517 -0.9921
H -2.5338 -1.2647 1.5126
H -0.7159 -0.2090 -2.3157
H -0.7853 -0.0035 1.4507
H 0.6546 2.6662 3.1465
C -0.5499 -1.1377 -0.3861
N 0.6588 1.7939 2.6360

Structure: NC[C@H]1CCC[C@@H](CN)C1

36
C14H21N
C -0.2126 3.3361 -0.2803
H -1.9260 -1.5051 0.7294
H 0.6406 4.7799 -3.2278
H -0.1504 -0.5006 -0.6669
H -1.4269 1.5311 1.1945
H 2.8754 -0.6159 1.5679
H 1.9279 -2.8796 2.0170
C -0.2953 2.8573 -3.0112
H 0.5189 -2.6276 -0.6941
H 1.1264 -1.6296 2.9529
H -1.2266 0.9958 -2.4952
C 0.2521 4.0456 -2.5365
H -2.2436 0.7315 -0.1403
H -1.6198 -4.3674 0.2610
C -0.0869 -2.4277 1.3725
C 1.0168 0.2883 0.9424
H -0.5696 -3.0877 2.1026
H 0.7840 -4.0555 0.2929
H 0.8373 0.7362 1.9274
C 0.2906 4.2830 -1.1680
C -0.7970 1.9165 -2.1202
C -0.9823 -1.2014 1.1834
H 0.7109 5.2047 -0.7899
C -1.2715 1.0913 0.2057
N -1.2193 -3.7114 -0.3977
H -0.3349 2.6667 -4.0746
H -0.1811 3.5270 0.7849
C -0.3285 -0.1087 0.3409
H 1.4947 1.0536 0.3283
C -0.7615 2.1412 -0.7424
H -1.1081 -4.2101 -1.2698
H 2.1933 -1.3074 0.1127
H -1.2123 -0.7814 2.1690
C 0.0765 -3.2414 0.0909
C 1.9364 -0.9180 1.1013
C 1.2722 -2.0092 1.9375

Structure: NC[C@H]1CCC[C@H](Cc2ccccc2)C1

36
C14H21N
H 1.0898 1.5977 -5.0883
H 0.9307 0.5096 1.3425
H -0.2708 -2.5695 3.1330
H -0.5546 2.3618 0.4855
H -0.0100 -2.3109 0.6924
C -1.7288 -1.1039 2.4987
H 1.3054 2.7044 -0.9563
H 2.3053 2.6612 -3.2117
C 1.9161 -2.0445 1.5835
H -2.2418 -1.0726 3.4612
C -1.0289 0.2649 0.5007
H -2.1225 1.9732 -0.2052
H -1.3162 1.0079 2.4913
H 0.9258 -0.2234 -0.2570
H -2.1321 0.6397 -2.4357
C 0.4749 -1.5874 1.3617
H -2.2673 -1.8248 1.8762
N 2.7412 -2.2275 0.3951
C -0.4805 1.6710 -1.5338
H -1.1368 0.5893 -4.6895
H 2.4180 -1.3199 2.2304
C 0.7694 2.2389 -1.7738
C 0.4060 -0.2131 0.7032
H 1.9066 -2.9902 2.1293
H -2.8114 0.5776 1.6749
H 2.8174 -1.3627 -0.1228
C -1.0800 1.6488 -0.1550
C 0.6542 1.6170 -4.0993
C -1.7763 0.2650 1.8303
C 1.3350 2.2142 -3.0454
C -1.1561 1.0787 -2.6027
C -0.2907 -1.5750 2.6818
H -1.5288 -0.4444 -0.1706
H 2.3120 -2.8994 -0.2281
H 0.2220 -0.9013 3.3775
C -0.5964 1.0496 -3.8740

Structure: NC[C@H]1CCC[C@@H](Cc2ccccc2)C1

25
C7H16N2
N 2.3574 -0.2464 2.0234
C 0.6913 -0.0206 -1.3915
H -2.7938 1.5663 0.5605
H 1.5123 0.5122 -1.8769
H -0.2573 -1.7224 0.5491
C -1.6948 -0.1484 0.3411
H -2.4607 -0.8159 0.7557
H -1.8038 1.2681 1.8133
H 0.7778 -1.0735 -1.6858
H -0.6981 1.5959 -1.6321
N -1.8699 1.2323 0.8039
C -1.8071 -0.1872 -1.1803
H 0.7653 1.1358 0.4008
H -0.2417 -0.5802 1.8802
H -2.7608 0.2495 -1.4877
H -1.8236 -1.2344 -1.4953
C 0.8261 0.0775 0.1247
H 2.4319 0.7449 2.2139
C 2.1718 -0.4586 0.5872
H 2.2096 -1.5349 0.4004
H 3.2249 -0.6634 2.3326
H -0.7384 0.4295 -2.9472
C -0.6489 0.5310 -1.8646
H 2.9613 0.0005 -0.0210
C -0.3306 -0.6576 0.7956

Structure: NC[C@H]1CCC[C@H](N)C1